## Calculated enthalpies of homolysis (isolated molecules, 298.15 K, some bonds left out, from a machine-learned potential, ±0.5 kcal/mol)

### C=CC(C=O)OC=N

bond: radicals formed | enthalpy of homolysis (kcal/mol)
C-H: [CH]=CC(C=O)OC=N + [H] | 111.5
C-H: C=[C]C(C=O)OC=N + [H] | 110.5
C-H: C=CC(C=O)O[C]=N + [H] | 101.4
N-H: C=CC(C=O)OC=[N] + [H] | 100.2
C-O: C=CC([O])C=O + [CH]=N | 97.9
C-H: C=CC([C]=O)OC=N + [H] | 89.7
C-C: [CH]=C + N=CO[CH]C=O | 88.3
C-H: C=C[C](C=O)OC=N + [H] | 78.5
C-C: C=C[CH]OC=N + [CH]=O | 65.4
C-O: C=C[CH]C=O + N=C[O] | 60.0

### O=[N+]([O-])c1ccc(C=CCO)cc1

C-C: O=[N+]([O-])c1cc[c]cc1 + [CH]=CCO | 117.4
C-H: O=[N+]([O-])c1[c]cc(C=CCO)cc1 + [H] | 115.6
C-H: O=[N+]([O-])c1c[c]c(C=CCO)cc1 + [H] | 113.7
C-H: O=[N+]([O-])c1ccc(C=[C]CO)cc1 + [H] | 109.1
O-H: [O]CC=Cc1ccc([N+](=O)[O-])cc1 + [H] | 105.3
C-H: O=[N+]([O-])c1ccc([C]=CCO)cc1 + [H] | 102.9
C-C: [CH]=Cc1ccc([N+](=O)[O-])cc1 + [CH2]O | 97.7
C-H: O=[N+]([O-])c1ccc(C=C[CH]O)cc1 + [H] | 74.8
C-O: [CH2]C=Cc1ccc([N+](=O)[O-])cc1 + [OH] | 74.1
C-N: O=[N+][O-] + OCC=Cc1cc[c]cc1 | 73.9

### CC(O)=CS(C)=O

C-O: C[C]=CS(C)=O + [OH] | 114.1
C-H: CC(O)=[C]S(C)=O + [H] | 113.8
C-H: [CH2]S(=O)C=C(C)O + [H] | 102.7
C-C: [CH3] + CS(=O)C=[C]O | 100.4
C-H: [CH2]C(O)=CS(C)=O + [H] | 91.4
O-H: CC([O])=CS(C)=O + [H] | 90.8
C-S: [CH]=C(C)O + C[S]=O | 73.2
C-S: CC(O)=C[S]=O + [CH3] | 50.0

### O=[N+]([O-])c1ccnc(O)n1

C-O: O=[N+]([O-])c1ccn[c]n1 + [OH] | 119.4
C-H: O=[N+]([O-])c1[c]cnc(O)n1 + [H] | 118.4
C-H: O=[N+]([O-])c1c[c]nc(O)n1 + [H] | 108.4
O-H: [O]c1nccc([N+](=O)[O-])n1 + [H] | 105.7
C-N: O=[N+][O-] + Oc1n[c]ccn1 | 63.5

### C#CC(O)(O)CCN

C-H: [C]#CC(O)(O)CCN + [H] | 133.1
C-C: [C]#C + NCC[C](O)O | 116.8
O-H: C#CC([O])(O)CCN + [H] | 110.7
C-H: C#CC(O)(O)[CH]CN + [H] | 102.8
N-H: C#CC(O)(O)CC[NH] + [H] | 100.7
C-H: C#CC(O)(O)C[CH]N + [H] | 94.2
C-N: C#CC(O)(O)C[CH2] + [NH2] | 89.3
C-C: C#CC([CH2])(O)O + [CH2]N | 88.6
C-O: C#C[C](O)CCN + [OH] | 86.6
C-C: C#C[C](O)O + [CH2]CN | 84.1

### CC(=O)On1ccc(=O)cc1

C-H: CC(=O)On1c[c]c(=O)cc1 + [H] | 116.0
C-H: CC(=O)On1[c]cc(=O)cc1 + [H] | 113.0
C-H: [CH2]C(=O)On1ccc(=O)cc1 + [H] | 98.7
C-C: [CH3] + O=[C]On1ccc(=O)cc1 | 96.2
C-O: C[C]=O + [O]n1ccc(=O)cc1 | 63.3
N-O: CC([O])=O + O=C1C=C[N]C=C1 | 38.8

### CC1C=C1Oc1ccccc1

C-H: CC1C=C1Oc1cc[c]cc1 + [H] | 113.6
C-H: CC1C=C1Oc1[c]cccc1 + [H] | 113.1
C-H: CC1C=C1Oc1c[c]ccc1 + [H] | 112.7
C-H: CC1[C]=C1Oc1ccccc1 + [H] | 110.4
C-H: [CH2]C1C=C1Oc1ccccc1 + [H] | 97.8
C-H: C[C]1C=C1Oc1ccccc1 + [H] | 96.0
C-C: [CH3] + [CH]1C=C1Oc1ccccc1 | 87.4
C-O: CC1[C]=C1 + [O]c1ccccc1 | 75.1

### CN(C)C1CCN(C2CC2)C1

C-H: CN(C)C1CCN(C2[CH]C2)C1 + [H] | 109.4
C-H: CN(C)C1CCN([C]2CC2)C1 + [H] | 99.7
C-H: CN(C)C1[CH]CN(C2CC2)C1 + [H] | 99.0
C-H: [CH2]N(C)C1CCN(C2CC2)C1 + [H] | 93.0
C-H: CN(C)C1C[CH]N(C2CC2)C1 + [H] | 92.3
C-H: CN(C)C1[CH]N(C2CC2)CC1 + [H] | 91.8
C-H: CN(C)[C]1CCN(C2CC2)C1 + [H] | 91.2
C-N: CN(C)C1CC[N]C1 + [CH]1CC1 | 88.6
C-N: [CH3] + C[N]C1CCN(C2CC2)C1 | 78.2
C-N: C[N]C + [CH]1CCN(C2CC2)C1 | 77.7